Tautomers, computed (isolated molecules, 298.15 K, ±0.02 to 0.04 eV)

tautomer A	tautomer B	ΔH (A to B) (eV)	ΔG (A to B) (eV)
COC(=O)CN(C)C(=O)CBr	COC(O)=CN(C)C(O)=CBr	1.912	1.932
COC(=O)CN(C)C(=O)CBr	COC(=O)CN(C)C(O)=CBr	0.906	0.920
COC(=O)CN(C)C(=O)CBr	COC(O)=CN(C)C(=O)CBr	0.967	0.982
CCOC1CC(C(=O)N(C(=O)O)c2cc[nH]n2)(C(F)(F)F)OC1N	CCOC1CC(C(=O)N(C(=O)O)c2ccn[nH]2)(C(F)(F)F)OC1N	0.237	0.204
CCCNC(=O)OCOC	CCCN=C(O)OCOC	0.875	0.868
CC(=O)OCC=CC(=O)CC(C)C	CC(=O)OCC=CC(O)=CC(C)C	0.395	0.392
CC(=O)OCC=CC(=O)CC(C)C	C=C(O)OCC=CC(O)=CC(C)C	1.548	1.561
CC(=O)OCC=CC(=O)CC(C)C	C=C(O)OCC=CC(=O)CC(C)C	1.155	1.182
CC(=O)NC=CCc1ccncc1	CC(O)=NC=CCc1ccncc1	0.488	0.498
CC(=O)NC=CCc1ccncc1	CC(=O)N=CCCc1ccncc1	0.294	0.305
CC(=O)NC=CCc1ccncc1	C=C(O)N=CCCc1ccncc1	0.924	0.942
CC(=O)NC=CCc1ccncc1	C=C(O)NC=CCc1ccncc1	1.059	1.072
O=C(O)c1c[nH]c(Cc2ccccc2)n1	OC(O)=c1cnc(=Cc2ccccc2)[nH]1	1.908	1.859
O=C(O)c1c[nH]c(Cc2ccccc2)n1	O=C(O)c1cnc(Cc2ccccc2)[nH]1	-0.020	-0.027
O=C(O)c1c[nH]c(Cc2ccccc2)n1	O=C(O)C1C=NC(=Cc2ccccc2)N1	1.092	1.089
O=C(O)c1c[nH]c(Cc2ccccc2)n1	O=C(O)C1=CNC(=Cc2ccccc2)N1	0.942	0.918
COC(=O)c1c[nH]c2cc(C3CC3)ccc12	COC(O)=C1C=Nc2cc(C3CC3)ccc21	1.287	1.270
COC(=O)c1c[nH]c2cc(C3CC3)ccc12	COC(=O)C1C=Nc2cc(C3CC3)ccc21	0.678	0.675
O=C(NCCO)NOC(F)(F)F	OCCN=C(O)NOC(F)(F)F	0.829	0.833
O=C(NCCO)NOC(F)(F)F	OCCNC(O)=NOC(F)(F)F	0.354	0.360